Conformers, computed (isolated molecules, atoms numbered as in the SMILES, hydrogens last, ±0.4 kJ/mol):

C[C@@H](CC(C)(C)C)N1CC[C@@H](SCc2cc(O)c(CO)s2)C1:

| conformer | shape | energy above the lowest (kJ/mol) |
| --- | --- | --- |
| 1 | C1-C2-C3-C4 -103°; C2-C3-C4-C5 177°; C1-C2-N8-C9 -67°; C10-C11-S12-C13 -159°; C11-S12-C13-C14 -55°; hydrogen bond O17-H···O20 2.04 Å | 0.0 |
| 2 | C1-C2-C3-C4 -174°; C2-C3-C4-C5 42°; C1-C2-N8-C9 -53°; C10-C11-S12-C13 -177°; C11-S12-C13-C14 51°; hydrogen bond O17-H···O20 2.05 Å | 0.8 |
| 3 | C1-C2-C3-C4 -177°; C2-C3-C4-C5 45°; C1-C2-N8-C9 69°; C10-C11-S12-C13 -162°; C11-S12-C13-C14 -52°; hydrogen bond O17-H···O20 1.96 Å | 1.9 |
| 4 | C1-C2-C3-C4 -59°; C2-C3-C4-C5 -43°; C1-C2-N8-C9 -175°; C10-C11-S12-C13 -86°; C11-S12-C13-C14 56°; hydrogen bond O17-H···O20 2.05 Å | 14.9 |
| 5 | C1-C2-C3-C4 -99°; C2-C3-C4-C5 -66°; C1-C2-N8-C9 -64°; C10-C11-S12-C13 -79°; C11-S12-C13-C14 -51° | 22.8 |

C[C@@H](CC(C)(C)C)N1CC[C@H](SCc2cc(O)c(CO)s2)C1:

| conformer | shape | energy above the lowest (kJ/mol) |
| --- | --- | --- |
| 1 | C1-C2-C3-C4 57°; C2-C3-C4-C5 169°; C1-C2-N8-C9 53°; C10-C11-S12-C13 62°; C11-S12-C13-C14 56°; hydrogen bond O17-H···O20 2.05 Å | 0.0 |
| 2 | C1-C2-C3-C4 -175°; C2-C3-C4-C5 43°; C1-C2-N8-C9 -53°; C10-C11-S12-C13 63°; C11-S12-C13-C14 58° | 2.6 |
| 3 | C1-C2-C3-C4 -103°; C2-C3-C4-C5 56°; C1-C2-N8-C9 51°; C10-C11-S12-C13 178°; C11-S12-C13-C14 -53° | 3.5 |
| 4 | C1-C2-C3-C4 -59°; C2-C3-C4-C5 -42°; C1-C2-N8-C9 61°; C10-C11-S12-C13 75°; C11-S12-C13-C14 58°; hydrogen bond O17-H···O20 2.05 Å | 5.1 |
| 5 | C1-C2-C3-C4 -64°; C2-C3-C4-C5 -162°; C1-C2-N8-C9 -60°; C10-C11-S12-C13 76°; C11-S12-C13-C14 59°; hydrogen bond O17-H···O20 2.05 Å | 6.5 |

C=CCC(=C)CO/C=C/CF:

| conformer | shape | energy above the lowest (kJ/mol) |
| --- | --- | --- |
| 1 | C1-C2-C3-C4 -112°; C2-C3-C4-C5 -111°; C3-C4-C6-O7 44°; C4-C6-O7-C8 73°; C6-O7-C8-C9 0° | 0.0 |
| 2 | C1-C2-C3-C4 118°; C2-C3-C4-C5 -12°; C3-C4-C6-O7 56°; C4-C6-O7-C8 -178°; C6-O7-C8-C9 0° | 0.1 |
| 3 | C1-C2-C3-C4 -17°; C2-C3-C4-C5 106°; C3-C4-C6-O7 -59°; C4-C6-O7-C8 178°; C6-O7-C8-C9 -1° | 0.8 |
| 4 | C1-C2-C3-C4 114°; C2-C3-C4-C5 -11°; C3-C4-C6-O7 39°; C4-C6-O7-C8 72°; C6-O7-C8-C9 0° | 0.9 |
| 5 | C1-C2-C3-C4 117°; C2-C3-C4-C5 116°; C3-C4-C6-O7 -174°; C4-C6-O7-C8 82°; C6-O7-C8-C9 -7° | 2.4 |

CC(C)(C)CSSCOC(F)(F)F:

| conformer | shape | energy above the lowest (kJ/mol) |
| --- | --- | --- |
| 1 | C1-C2-C5-S6 -179°; C2-C5-S6-S7 93°; C5-S6-S7-C8 88°; S6-S7-C8-O9 -75°; S7-C8-O9-C10 180° | 0.0 |
| 2 | C1-C2-C5-S6 61°; C2-C5-S6-S7 -94°; C5-S6-S7-C8 -89°; S6-S7-C8-O9 75°; S7-C8-O9-C10 -160° | 0.1 |
| 3 | C1-C2-C5-S6 62°; C2-C5-S6-S7 91°; C5-S6-S7-C8 88°; S6-S7-C8-O9 -72°; S7-C8-O9-C10 -93° | 0.1 |
| 4 | C1-C2-C5-S6 -174°; C2-C5-S6-S7 -153°; C5-S6-S7-C8 89°; S6-S7-C8-O9 -71°; S7-C8-O9-C10 167° | 0.8 |
| 5 | C1-C2-C5-S6 57°; C2-C5-S6-S7 163°; C5-S6-S7-C8 -89°; S6-S7-C8-O9 73°; S7-C8-O9-C10 -162° | 1.0 |